Calculated deprotonation enthalpies (isolated molecules, 298.15 K, machine-learned potential, ±0.02 eV):

CC(C)c1n[nH]c(S)n1

ion formed	atom	deprotonation enthalpy (eV)
CC(C)c1n[nH]c([S-])n1	S	14.188
CC(C)c1n[n-]c(S)n1	N	14.659

CCOc1cccc2c1NCCC1(N(C)C)CSCCC21

ion formed	atom	deprotonation enthalpy (eV)
CCOc1cccc2c1[N-]CCC1(N(C)C)CSCCC21	N	15.903

CC(C)(C)CC=NCC=O

ion formed	atom	deprotonation enthalpy (eV)
CC(C)(C)CC=N[CH-]C=O	C	15.119

CP(C)NNc1c([N+](=O)[O-])[nH]c(F)c1C(C)(C)Br

ion formed	atom	deprotonation enthalpy (eV)
CP(C)NNc1c([N+](=O)[O-])[n-]c(F)c1C(C)(C)Br	N	13.742
CP(C)N[N-]c1c([N+](=O)[O-])[nH]c(F)c1C(C)(C)Br	N	14.083
CP(C)[N-]Nc1c([N+](=O)[O-])[nH]c(F)c1C(C)(C)Br	N	14.827

CCN1CCC(C)CC1=O

ion formed	atom	deprotonation enthalpy (eV)
CCN1CCC(C)[CH-]C1=O	C	16.289

CC(C)CNC(=O)CC1CC1

ion formed	atom	deprotonation enthalpy (eV)
CC(C)C[N-]C(=O)CC1CC1	N	15.548
CC(C)CNC(=O)[CH-]C1CC1	C	16.209

C=CCNc1cccc(N(C)C)c1

ion formed	atom	deprotonation enthalpy (eV)
C=CC[N-]c1cccc(N(C)C)c1	N	15.750

C=CC(Br)(C(=O)C=O)C(C)(C)c1nnc(C)[nH]1

ion formed	atom	deprotonation enthalpy (eV)
C=CC(Br)(C(=O)C=O)C(C)(C)c1nnc(C)[n-]1	N	14.123